**Calculated electron affinities of radicals (gas phase, 298.15 K, ±2 kJ/mol)**

radical: anion | electron affinity (kJ/mol)
[C]#CCNS(=O)(=O)CS: [C-]#CCNS(=O)(=O)CS | 362
C#CC[N]S(=O)(=O)CS: C#CC[N-]S(=O)(=O)CS | 333
C#CCNS(=O)(=O)[CH]S: C#CCNS(=O)(=O)[CH-]S | 225
C#CCNS(=O)(=O)C[S]: C#CCNS(=O)(=O)C[S-] | 298